# Bond dissociation enthalpies of CC1(C(N)=O)CCCC2CC21N (calculated, isolated molecules, 298.15 K, ±0.02 eV)

bond: radicals formed, bond dissociation enthalpy (eV)
C-C: methyl radical ([CH3]) + NC(=O)[C]1CCCC2CC12N, 3.387
C-C: C[C]1CCCC2CC12N + N[C]=O, 3.587
C-N: CC1([C]=O)CCCC2CC21N + amino radical ([NH2]), 4.259
C-N: CC1(C(N)=O)CCCC2C[C]21 + amino radical ([NH2]), 4.075
C-H: [CH2]C1(C(N)=O)CCCC2CC21N + hydrogen atom ([H]), 4.391
N-H: CC1(C([NH])=O)CCCC2CC21N + hydrogen atom ([H]), 4.873
C-H: CC1(C(N)=O)[CH]CCC2CC21N + hydrogen atom ([H]), 4.265
C-H: CC1(C(N)=O)C[CH]CC2CC21N + hydrogen atom ([H]), 4.232
C-H: CC1(C(N)=O)CC[CH]C2CC21N + hydrogen atom ([H]), 4.098
C-H: CC1(C(N)=O)CCC[C]2CC21N + hydrogen atom ([H]), 4.560
C-H: CC1(C(N)=O)CCCC2[CH]C21N + hydrogen atom ([H]), 4.691
N-H: CC1(C(N)=O)CCCC2CC21[NH] + hydrogen atom ([H]), 4.113